Conformers, calculated (gas phase, atoms numbered as in the SMILES, hydrogens last, machine-learned potential, ±0.1 kcal/mol)

CN[C@@]1([C@@H](Nc2ccn[nH]2)SC)C[C@H]1N

conformer: shape, ΔE (kcal/mol)
- 1: C1-N2-C3-C4 -74°; N2-C3-C4-N5 -45°; C3-C4-N5-C6 -57°; C4-N5-C6-C7 -95°; C3-C4-S11-C12 158°; hydrogen bond N2-H···N15 2.20 Å; hydrogen bond N10-H···N2 2.12 Å, 0.00
- 2: C1-N2-C3-C4 -91°; N2-C3-C4-N5 1°; C3-C4-N5-C6 -152°; C4-N5-C6-C7 139°; C3-C4-S11-C12 -66°; hydrogen bond N2-H···N15 2.18 Å; hydrogen bond N5-H···N2 2.02 Å, 1.29
- 3: C1-N2-C3-C4 57°; N2-C3-C4-N5 47°; C3-C4-N5-C6 46°; C4-N5-C6-C7 -126°; C3-C4-S11-C12 169°, 1.67
- 4: C1-N2-C3-C4 -105°; N2-C3-C4-N5 57°; C3-C4-N5-C6 60°; C4-N5-C6-C7 -144°; C3-C4-S11-C12 175°; hydrogen bond N2-H···N15 2.20 Å, 2.24
- 5: C1-N2-C3-C4 -94°; N2-C3-C4-N5 -64°; C3-C4-N5-C6 -154°; C4-N5-C6-C7 136°; C3-C4-S11-C12 72°; hydrogen bond N15-H···N2 2.25 Å, 3.00

CN[C@@]1([C@@H](O[C@@H]2COC[C@H]3CCCC[C@@]32O)P(C)C)C[C@@H](Cl)CS1

- 1: C1-N2-C3-C4 174°; N2-C3-C4-O5 -63°; C3-C4-O5-C6 -110°; C4-O5-C6-C7 -76°; C14-C15-O16-H44 42°; O5 on C6 axial; C11 on C10 equatorial; C14 on C15 equatorial; O16 on C15 axial; C9 on C10 equatorial; O16 on C15 axial; C6 on C15 equatorial, 0.00
- 2: C1-N2-C3-C4 66°; N2-C3-C4-O5 65°; C3-C4-O5-C6 -89°; C4-O5-C6-C7 -68°; C14-C15-O16-H44 -49°; O5 on C6 axial; C11 on C10 equatorial; C14 on C15 equatorial; O16 on C15 axial; C9 on C10 equatorial; O16 on C15 axial; C6 on C15 equatorial, 2.30
- 3: C1-N2-C3-C4 174°; N2-C3-C4-O5 165°; C3-C4-O5-C6 -114°; C4-O5-C6-C7 -62°; C14-C15-O16-H44 159°; O5 on C6 axial; C11 on C10 equatorial; C14 on C15 equatorial; O16 on C15 axial; C9 on C10 equatorial; O16 on C15 axial; C6 on C15 equatorial, 2.87
- 4: C1-N2-C3-C4 173°; N2-C3-C4-O5 53°; C3-C4-O5-C6 -105°; C4-O5-C6-C7 -73°; C14-C15-O16-H44 165°; O5 on C6 axial; C11 on C10 equatorial; C14 on C15 equatorial; O16 on C15 axial; C9 on C10 equatorial; O16 on C15 axial; C6 on C15 equatorial, 4.81

CN[C@@]1([C@@H](O[C@H]2COC[C@@H]3CCCC[C@@]32O)P(C)C)C[C@H](Cl)CS1

- 1: C1-N2-C3-C4 64°; N2-C3-C4-O5 -66°; C3-C4-O5-C6 -109°; C4-O5-C6-C7 143°; C14-C15-O16-H44 173°; O5 on C6 axial; C11 on C10 equatorial; C14 on C15 axial; O16 on C15 equatorial; C9 on C10 axial; O16 on C15 axial; C6 on C15 equatorial, 0.00
- 2: C1-N2-C3-C4 -175°; N2-C3-C4-O5 56°; C3-C4-O5-C6 -127°; C4-O5-C6-C7 81°; C14-C15-O16-H44 -50°; O5 on C6 axial; C11 on C10 equatorial; C14 on C15 axial; O16 on C15 equatorial; C9 on C10 axial; O16 on C15 axial; C6 on C15 equatorial; hydrogen bond N2-H···O8 2.14 Å, 0.44
- 3: C1-N2-C3-C4 -172°; N2-C3-C4-O5 70°; C3-C4-O5-C6 -143°; C4-O5-C6-C7 76°; C14-C15-O16-H44 -158°; O5 on C6 axial; C11 on C10 equatorial; C14 on C15 axial; O16 on C15 equatorial; C9 on C10 axial; O16 on C15 axial; C6 on C15 equatorial; hydrogen bond N2-H···O8 2.22 Å; hydrogen bond O16-H···O5 2.07 Å, 0.56
- 4: C1-N2-C3-C4 -178°; N2-C3-C4-O5 175°; C3-C4-O5-C6 -155°; C4-O5-C6-C7 55°; C14-C15-O16-H44 -69°, 2.00
- 5: C1-N2-C3-C4 171°; N2-C3-C4-O5 -59°; C3-C4-O5-C6 -117°; C4-O5-C6-C7 141°; C14-C15-O16-H44 168°; hydrogen bond N2-H···O5 2.20 Å, 3.68

CN[C@@]1([C@@H](O[C@H]2COC[C@@H]3CCCC[C@]32O)P(C)C)C[C@H](Cl)CS1

- 1: C1-N2-C3-C4 67°; N2-C3-C4-O5 -65°; C3-C4-O5-C6 -147°; C4-O5-C6-C7 87°; C14-C15-O16-H44 -47°; O5 on C6 axial; C11 on C10 equatorial; C14 on C15 equatorial; O16 on C15 axial; C9 on C10 equatorial; O16 on C15 axial; C6 on C15 equatorial, 0.00
- 2: C1-N2-C3-C4 70°; N2-C3-C4-O5 -61°; C3-C4-O5-C6 -56°; C4-O5-C6-C7 159°; C14-C15-O16-H44 66°, 5.25
- 3: C1-N2-C3-C4 94°; N2-C3-C4-O5 179°; C3-C4-O5-C6 -133°; C4-O5-C6-C7 72°; C14-C15-O16-H44 46°, 5.95
- 4: C1-N2-C3-C4 -47°; N2-C3-C4-O5 -43°; C3-C4-O5-C6 -83°; C4-O5-C6-C7 117°; C14-C15-O16-H44 50°, 7.57
- 5: C1-N2-C3-C4 -47°; N2-C3-C4-O5 -37°; C3-C4-O5-C6 -58°; C4-O5-C6-C7 150°; C14-C15-O16-H44 63°, 8.75

CN[C@@]1(C)[C@@H](N)NCN1CNCc1nccn1CCO

- 1: C1-N2-C3-C4 -59°; C3-C5-N6-H29 174°; C8-N9-C10-N11 146°; N9-C10-N11-C12 -161°; C10-N11-C12-C13 74°; hydrogen bond O20-H···N11 1.86 Å, 0.00
- 2: C1-N2-C3-C4 -22°; C3-C5-N6-H29 177°; C8-N9-C10-N11 -61°; N9-C10-N11-C12 -174°; C10-N11-C12-C13 -176°, 6.58
- 3: C1-N2-C3-C4 30°; C3-C5-N6-H29 -170°; C8-N9-C10-N11 -162°; N9-C10-N11-C12 52°; C10-N11-C12-C13 -170°; hydrogen bond N2-H···N6 2.14 Å; hydrogen bond N11-H···N2 2.29 Å; hydrogen bond O20-H···N11 1.81 Å, 6.59
- 4: C1-N2-C3-C4 161°; C3-C5-N6-H29 -147°; C8-N9-C10-N11 70°; N9-C10-N11-C12 177°; C10-N11-C12-C13 -67°, 6.93
- 5: C1-N2-C3-C4 34°; C3-C5-N6-H29 167°; C8-N9-C10-N11 -71°; N9-C10-N11-C12 175°; C10-N11-C12-C13 -179°; hydrogen bond N2-H···N6 2.19 Å; hydrogen bond O20-H···N11 1.98 Å, 6.97

CN[C@@]1(C)[C@@H]2[C@@H](S[C@@H]2C[C@@H]2C[C@H]3CCNC[C@H]32)[C@@H]1O

- 1: C1-N2-C3-C4 62°; S7-C8-C9-C10 61°; C8-C9-C10-C11 169°; C6-C18-O19-H45 82°; C11 on C12 axial; C10 on C17 axial, 0.00
- 2: C1-N2-C3-C4 61°; S7-C8-C9-C10 62°; C8-C9-C10-C11 166°; C6-C18-O19-H45 81°, 0.02
- 3: C1-N2-C3-C4 70°; S7-C8-C9-C10 176°; C8-C9-C10-C11 -78°; C6-C18-O19-H45 83°, 0.16
- 4: C1-N2-C3-C4 63°; S7-C8-C9-C10 67°; C8-C9-C10-C11 173°; C6-C18-O19-H45 82°, 0.69
- 5: C1-N2-C3-C4 65°; S7-C8-C9-C10 176°; C8-C9-C10-C11 -82°; C6-C18-O19-H45 -53°, 1.51